Reaction thermochemistry (calculated, gas phase, 298.15 K, from a machine-learned potential, ±2 kJ/mol)

| reaction | type | reaction enthalpy (kJ/mol) |
| --- | --- | --- |
| CCC=CCC + O ⇌ CCCC(O)CC | addition of water to the C=C bond | -43 |
| CCC=CCC + Br ⇌ CCCC(Br)CC | addition of hydrogen bromide to the C=C bond | -76 |
| CCC=CCC + Cl ⇌ CCCC(Cl)CC | addition of hydrogen chloride to the C=C bond | -68 |
| CCC=CCC + [H][H] ⇌ CCCCCC | hydrogenation of the C=C bond | -118 |
| CCC=CCC1CCC1 + [H][H] ⇌ CCC=CCC(C)CC | opening of the four-membered ring with hydrogen | -145 |
| CCC=CCC1CCC1 + BrBr ⇌ CCC(Br)C(Br)CC1CCC1 | addition of bromine to the C=C bond | -127 |
| CCC=CCC1CCC1 + C ⇌ C=CCC1CCC1 + CCC | exchange of groups with methane | 21 |
| CCC=CCC1CCC1 + Br ⇌ CCCC(Br)CC1CCC1 | addition of hydrogen bromide to the C=C bond | -76 |